**Conformers of N[C@]12CC[C@@H](Nc3cnncn3)C[C@H]1CO[C@H]2/C=N/O/C=N\O (calculated, isolated molecules, atoms numbered as in the SMILES, hydrogens last, ±0.1 kcal/mol)**

{"conformer": "1", "shape": "H24-N1-C2-C3 -60°; C4-C5-N6-C7 -73°; C5-N6-C7-C8 176°; O16-C17-C18-N19 -145°; C18-N19-O20-C21 -178°", "energy_above_the_lowest_kcal_per_mol": 0.00}
{"conformer": "2", "shape": "H24-N1-C2-C3 55°; C4-C5-N6-C7 -160°; C5-N6-C7-C8 -178°; O16-C17-C18-N19 -132°; C18-N19-O20-C21 -179°", "energy_above_the_lowest_kcal_per_mol": 0.99}
{"conformer": "3", "shape": "H24-N1-C2-C3 -176°; C4-C5-N6-C7 -159°; C5-N6-C7-C8 -173°; O16-C17-C18-N19 5°; C18-N19-O20-C21 178°; hydrogen bond N6-H···O16 2.17 Å", "energy_above_the_lowest_kcal_per_mol": 1.01}
{"conformer": "4", "shape": "H24-N1-C2-C3 170°; C4-C5-N6-C7 -159°; C5-N6-C7-C8 -178°; O16-C17-C18-N19 1°; C18-N19-O20-C21 178°", "energy_above_the_lowest_kcal_per_mol": 1.81}
{"conformer": "5", "shape": "H24-N1-C2-C3 -179°; C4-C5-N6-C7 64°; C5-N6-C7-C8 -180°; O16-C17-C18-N19 -142°; C18-N19-O20-C21 -177°", "energy_above_the_lowest_kcal_per_mol": 3.02}